Computed electron affinities of radicals (gas phase, 298.15 K, ±0.5 kcal/mol)

radical,anion,electron affinity (kcal/mol)
CC(C)CC([O])CC(C)C,CC(C)CC([O-])CC(C)C,49.7
CC(C)CC(O)[CH]C=O,CC(C)CC(O)[CH-]C=O,52.6
CC(C)CC([O])CC=O,CC(C)CC([O-])CC=O,58.0